Reaction thermochemistry (computed, gas phase, 298.15 K, ±0.6 to 1.2 kcal/mol):

reaction	type	reaction enthalpy (kcal/mol)
NC(=O)C1CC(F)CC1O + C ⇌ CC1CC(F)CC1O + NC=O	exchange of groups with methane	11.0
NC(=O)C1CC1OCF + C ⇌ CC1CC1OCF + NC=O	exchange of groups with methane	10.9
NC(=O)C1CC2CCCCNC2C1 + ClCl ⇌ NC(=O)C1CC2CCCCNC2C1Cl + Cl	chlorination of a saturated carbon	-31.2
NC(=O)C1CC2CCNC21 + ClCl ⇌ NC(=O)C1C(Cl)C2CCNC21 + Cl	chlorination of a saturated carbon	-30.9
NC(=O)C1CCC(Oc2ccc3oc(S)nc3c2)CNC1 + O[N+](=O)[O-] ⇌ NC(=O)C1CCC(Oc2cc([N+](=O)[O-])c3oc(S)nc3c2)CNC1 + O	nitration of the aromatic ring with nitric acid	-24.5
NC(=O)C1CCC1NO + C ⇌ CC1CCC1NO + NC=O	exchange of groups with methane	10.8
NC(=O)C1CCC2CCCNC2C1 + ClCl ⇌ NC(=O)C1CCC2CCCNC2C1Cl + Cl	chlorination of a saturated carbon	-31.1
NC(=O)C1CCCC(Cl)(C(N)=O)CC1C(=O)Cc1nncnc1Br + CN ⇌ CN=C(Cc1nncnc1Br)C1CC(Cl)(C(N)=O)CCCC1C(N)=O + O	imine formation with methylamine	1.7
NC(=O)C1CCCC1C=NO + [H][H] ⇌ NC(=O)C1CCCC1CNO	hydrogenation of the C=N bond	-13.9
NC(=O)C1CCCCC1OC(=O)c1cccc2cnccc12 + C ⇌ Cc1cccc2cnccc12 + NC(=O)C1CCCCC1OC=O	exchange of groups with methane	7.8